Computed conformers (isolated molecules, atoms numbered as in the SMILES, hydrogens last, ±0.1 kcal/mol)

**CCO[C@@H](Nc1cncs1)[N@@]1C[C@@H]1[C@H](Cc1ccccc1)SC**

conformer: shape, ΔE (kcal/mol)
1: C1-C2-O3-C4 178°; C2-O3-C4-N5 72°; O3-C4-N5-C6 -164°; C4-N5-C6-C7 -78°; O3-C4-N11-C12 -31°, 0.00
2: C1-C2-O3-C4 -180°; C2-O3-C4-N5 -56°; O3-C4-N5-C6 -74°; C4-N5-C6-C7 24°; O3-C4-N11-C12 81°, 0.92
3: C1-C2-O3-C4 -178°; C2-O3-C4-N5 68°; O3-C4-N5-C6 -134°; C4-N5-C6-C7 -163°; O3-C4-N11-C12 87°, 2.45
4: C1-C2-O3-C4 179°; C2-O3-C4-N5 67°; O3-C4-N5-C6 72°; C4-N5-C6-C7 -51°; O3-C4-N11-C12 91°, 2.79
5: C1-C2-O3-C4 83°; C2-O3-C4-N5 86°; O3-C4-N5-C6 -170°; C4-N5-C6-C7 3°; O3-C4-N11-C12 -26°, 3.56

**CCO[C@@H](Nc1cncs1)[N@@]1C[C@H]1[C@@H](Cc1ccccc1)SC**

1: C1-C2-O3-C4 -179°; C2-O3-C4-N5 -56°; O3-C4-N5-C6 -53°; C4-N5-C6-C7 147°; O3-C4-N11-C12 81°, 0.00
2: C1-C2-O3-C4 75°; C2-O3-C4-N5 64°; O3-C4-N5-C6 67°; C4-N5-C6-C7 144°; O3-C4-N11-C12 52°, 2.51
3: C1-C2-O3-C4 179°; C2-O3-C4-N5 67°; O3-C4-N5-C6 65°; C4-N5-C6-C7 130°; O3-C4-N11-C12 68°, 5.28

**C[Si](C)(C)/C=C(/O)CCC#N**

1: C1-Si2-C5-C6 9°; C5-C6-O7-H22 -2°; C5-C6-C8-C9 107°; C6-C8-C9-C10 -66°, 0.00
2: C1-Si2-C5-C6 65°; C5-C6-O7-H22 -2°; C5-C6-C8-C9 122°; C6-C8-C9-C10 -61°, 0.34
3: C1-Si2-C5-C6 57°; C5-C6-O7-H22 0°; C5-C6-C8-C9 -113°; C6-C8-C9-C10 179°, 0.41
4: C1-Si2-C5-C6 -174°; C5-C6-O7-H22 -3°; C5-C6-C8-C9 103°; C6-C8-C9-C10 70°, 2.39

**C[Si](C)(C)/C=C(\O)CCC#N**

1: C1-Si2-C5-C6 117°; C5-C6-O7-H22 -1°; C5-C6-C8-C9 113°; C6-C8-C9-C10 -62°, 0.00
2: C1-Si2-C5-C6 54°; C5-C6-O7-H22 -4°; C5-C6-C8-C9 117°; C6-C8-C9-C10 -63°, 0.88
3: C1-Si2-C5-C6 57°; C5-C6-O7-H22 -1°; C5-C6-C8-C9 119°; C6-C8-C9-C10 -179°, 1.13
4: C1-Si2-C5-C6 180°; C5-C6-O7-H22 -1°; C5-C6-C8-C9 0°; C6-C8-C9-C10 180°, 1.74
5: C1-Si2-C5-C6 177°; C5-C6-O7-H22 -1°; C5-C6-C8-C9 -2°; C6-C8-C9-C10 -68°, 1.81